## Conformers (computed, isolated molecules, atoms numbered as in the SMILES, hydrogens last, machine-learned potential, ±0.4 kJ/mol)

### C[Si](C)(CC=O)[C@H]1CN[C@@H](C(F)(F)F)[C@H]1OC(=O)c1cncnc1

| conformer | shape | ΔE (kJ/mol) |
| --- | --- | --- |
| 1 | C1-Si2-C4-C5 -62°; Si2-C4-C5-O6 -87°; C1-Si2-C7-C8 174°; N9-C10-C11-F12 171°; C10-C15-O16-C17 -135° | 0.0 |
| 2 | C1-Si2-C4-C5 56°; Si2-C4-C5-O6 91°; C1-Si2-C7-C8 -41°; N9-C10-C11-F12 173°; C10-C15-O16-C17 -114° | 1.9 |
| 3 | C1-Si2-C4-C5 176°; Si2-C4-C5-O6 -100°; C1-Si2-C7-C8 -177°; N9-C10-C11-F12 -65°; C10-C15-O16-C17 -112° | 4.6 |
| 4 | C1-Si2-C4-C5 178°; Si2-C4-C5-O6 -89°; C1-Si2-C7-C8 -53°; N9-C10-C11-F12 52°; C10-C15-O16-C17 -134° | 6.1 |

### CC(=O)N/C(C)=C/C(=O)O

| conformer | shape | ΔE (kJ/mol) |
| --- | --- | --- |
| 1 | C1-C2-N4-C5 177°; C2-N4-C5-C6 -179°; C5-C7-C8-O9 1°; C7-C8-O10-H19 -180° | 0.0 |
| 2 | C1-C2-N4-C5 177°; C2-N4-C5-C6 2°; C5-C7-C8-O9 0°; C7-C8-O10-H19 180° | 2.9 |
| 3 | C1-C2-N4-C5 178°; C2-N4-C5-C6 -178°; C5-C7-C8-O9 -173°; C7-C8-O10-H19 180° | 9.9 |
| 4 | C1-C2-N4-C5 -1°; C2-N4-C5-C6 -179°; C5-C7-C8-O9 -1°; C7-C8-O10-H19 180° | 11.4 |
| 5 | C1-C2-N4-C5 -1°; C2-N4-C5-C6 -11°; C5-C7-C8-O9 1°; C7-C8-O10-H19 -180° | 14.5 |

19
CC(=O)N/C(C)=C/C(=O)O conformer 1, 0.0 kJ/mol
C 2.47 2.13 0.57
C 1.24 1.29 0.83
O 0.71 1.22 1.91
N 0.81 0.59 -0.29
C -0.25 -0.31 -0.41
C -0.38 -0.88 -1.80
C -1.06 -0.63 0.62
C -2.16 -1.58 0.47
O -2.48 -2.19 -0.53
O -2.84 -1.72 1.63
H 2.54 2.87 1.35
H 2.43 2.61 -0.41
H 3.35 1.49 0.60
H 1.33 0.74 -1.13
H -0.26 -1.96 -1.78
H -1.36 -0.68 -2.21
H 0.38 -0.45 -2.46
H -0.92 -0.19 1.59
H -3.54 -2.36 1.44

19
CC(=O)N/C(C)=C/C(=O)O conformer 2, 2.9 kJ/mol
C -1.96 -0.15 2.67
C -0.60 -0.05 2.01
O 0.42 0.09 2.64
N -0.66 -0.10 0.63
C 0.36 0.01 -0.31
C 1.76 0.18 0.18
C -0.01 -0.04 -1.61
C 0.88 0.06 -2.76
O 2.08 0.20 -2.79
O 0.15 -0.03 -3.91
H -2.43 0.83 2.65
H -2.61 -0.86 2.16
H -1.82 -0.46 3.70
H -1.58 -0.22 0.25
H 2.43 0.25 -0.66
H 2.03 -0.65 0.82
H 1.83 1.07 0.80
H -1.06 -0.16 -1.85
H 0.79 0.04 -4.62

19
CC(=O)N/C(C)=C/C(=O)O conformer 3, 9.9 kJ/mol
C 0.31 -3.01 -1.32
C 0.02 -1.53 -1.28
O -0.26 -0.89 -2.27
N 0.14 -0.98 -0.02
C -0.01 0.34 0.41
C 0.25 0.45 1.88
C -0.35 1.33 -0.44
C -0.54 2.75 -0.15
O -0.96 3.53 -0.97
O -0.20 3.18 1.09
H -0.18 -3.54 -0.50
H 1.38 -3.18 -1.25
H -0.05 -3.40 -2.27
H 0.38 -1.64 0.71
H 1.30 0.23 2.09
H 0.02 1.43 2.27
H -0.35 -0.30 2.41
H -0.53 1.09 -1.47
H -0.39 4.13 1.08

19
CC(=O)N/C(C)=C/C(=O)O conformer 4, 11.4 kJ/mol
C 1.37 -2.10 -0.65
C 0.51 -2.19 0.58
O 0.45 -3.20 1.25
N -0.26 -1.10 0.98
C -0.47 0.19 0.51
C -1.42 0.96 1.38
C 0.11 0.72 -0.59
C -0.14 2.09 -1.02
O -0.86 2.91 -0.51
O 0.57 2.37 -2.14
H 1.87 -3.05 -0.77
H 2.11 -1.31 -0.54
H 0.77 -1.88 -1.53
H -0.77 -1.34 1.81
H -1.75 0.36 2.23
H -0.94 1.87 1.76
H -2.28 1.28 0.81
H 0.79 0.16 -1.20
H 0.36 3.28 -2.36

### CC(=O)N/C(C)=C\C(=O)O

| conformer | shape | ΔE (kJ/mol) |
| --- | --- | --- |
| 1 | C1-C2-N4-C5 179°; C2-N4-C5-C6 0°; C5-C7-C8-O9 0°; C7-C8-O10-H19 180°; hydrogen bond N4-H···O9 1.85 Å | 0.0 |
| 2 | C1-C2-N4-C5 -178°; C2-N4-C5-C6 0°; C5-C7-C8-O9 1°; C7-C8-O10-H19 0°; hydrogen bond N4-H···O9 1.83 Å | 19.1 |
| 3 | C1-C2-N4-C5 177°; C2-N4-C5-C6 0°; C5-C7-C8-O9 180°; C7-C8-O10-H19 180° | 19.2 |
| 4 | C1-C2-N4-C5 0°; C2-N4-C5-C6 0°; C5-C7-C8-O9 0°; C7-C8-O10-H19 180°; hydrogen bond N4-H···O9 1.88 Å | 25.0 |

19
CC(=O)N/C(C)=C\C(=O)O conformer 1, 0.0 kJ/mol
C -0.55 -2.75 0.85
C 0.35 -1.55 0.99
O 1.30 -1.52 1.74
N -0.03 -0.50 0.18
C 0.53 0.76 0.07
C 1.74 1.09 0.89
C -0.00 1.67 -0.78
C -1.16 1.40 -1.60
O -1.80 0.36 -1.65
O -1.51 2.46 -2.36
H -0.00 -3.63 1.18
H -1.41 -2.62 1.49
H -0.90 -2.88 -0.17
H -0.84 -0.63 -0.42
H 1.52 1.00 1.95
H 2.55 0.40 0.68
H 2.05 2.11 0.66
H 0.45 2.64 -0.86
H -2.28 2.18 -2.86

19
CC(=O)N/C(C)=C\C(=O)O conformer 2, 19.1 kJ/mol
C -2.47 1.17 -1.21
C -1.85 0.34 -0.10
O -2.51 -0.19 0.76
N -0.48 0.24 -0.21
C 0.39 -0.46 0.59
C -0.14 -1.25 1.75
C 1.72 -0.44 0.32
C 2.31 0.30 -0.79
O 1.69 0.97 -1.59
O 3.65 0.21 -0.93
H -3.44 1.51 -0.88
H -2.59 0.54 -2.09
H -1.84 2.02 -1.47
H -0.01 0.74 -0.97
H 0.69 -1.73 2.26
H -0.85 -2.00 1.41
H -0.67 -0.60 2.44
H 2.37 -1.01 0.97
H 4.01 -0.36 -0.24

19
CC(=O)N/C(C)=C\C(=O)O conformer 3, 19.2 kJ/mol
C -1.16 -0.07 -2.61
C 0.10 0.08 -1.79
O 1.19 0.23 -2.29
N -0.14 0.02 -0.43
C 0.78 0.07 0.61
C 2.23 0.20 0.28
C 0.39 -0.01 1.91
C -0.94 -0.14 2.47
O -1.19 -0.20 3.64
O -1.96 -0.19 1.55
H -1.38 -1.13 -2.73
H -0.99 0.36 -3.59
H -2.02 0.41 -2.14
H -1.10 -0.08 -0.15
H 2.80 0.21 1.20
H 2.42 1.11 -0.29
H 2.56 -0.62 -0.35
H 1.16 0.03 2.66
H -2.77 -0.27 2.06

19
CC(=O)N/C(C)=C\C(=O)O conformer 4, 25.0 kJ/mol
C -0.58 0.90 -2.52
C 0.33 -0.16 -1.97
O 1.01 -0.84 -2.71
N 0.43 -0.41 -0.61
C -0.17 0.13 0.51
C -1.17 1.24 0.40
C 0.15 -0.34 1.74
C 1.10 -1.41 1.99
O 1.74 -2.01 1.15
O 1.23 -1.68 3.30
H -0.31 1.88 -2.15
H -0.47 0.88 -3.60
H -1.62 0.71 -2.26
H 1.09 -1.15 -0.39
H -1.51 1.50 1.40
H -2.04 0.93 -0.18
H -0.74 2.12 -0.06
H -0.33 0.09 2.61
H 1.88 -2.40 3.36

### C(=N/O/C=N/[C@H]1OCN[C@H]2CCC[C@H]12)/c1ncn[nH]1

| conformer | shape | ΔE (kJ/mol) |
| --- | --- | --- |
| 1 | C1-N2-O3-C4 180°; N2-O3-C4-N5 -179°; C4-N5-C6-O7 -3°; N2-C1-C15-N16 180°; N5 on C6 equatorial; C11 on C10 equatorial; C13 on C14 equatorial | 0.0 |
| 2 | C1-N2-O3-C4 178°; N2-O3-C4-N5 179°; C4-N5-C6-O7 0°; N2-C1-C15-N16 -179° | 6.6 |
| 3 | C1-N2-O3-C4 -179°; N2-O3-C4-N5 -178°; C4-N5-C6-O7 125°; N2-C1-C15-N16 -180°; N5 on C6 equatorial; C11 on C10 equatorial; C13 on C14 equatorial | 12.1 |
| 4 | C1-N2-O3-C4 -179°; N2-O3-C4-N5 179°; C4-N5-C6-O7 120°; N2-C1-C15-N16 -179° | 12.5 |